# Conformers, calculated (gas phase, atoms numbered as in the SMILES, hydrogens last, machine-learned potential, ±0.4 kJ/mol)

## C=C(C)CCBr

conformer: shape | energy above the lowest (kJ/mol)
1: C1-C2-C4-C5 128°; C2-C4-C5-Br6 -61° | 0.00
2: C1-C2-C4-C5 1°; C2-C4-C5-Br6 179° | 0.32
3: C1-C2-C4-C5 110°; C2-C4-C5-Br6 180° | 0.32
4: C1-C2-C4-C5 -5°; C2-C4-C5-Br6 -73° | 3.07
5: C1-C2-C4-C5 -112°; C2-C4-C5-Br6 -83° | 6.43

## C=C(C)CCC(=C)C

1: C1-C2-C4-C5 122°; C2-C4-C5-C6 -57°; C4-C5-C6-C7 122° | 0.00
2: C1-C2-C4-C5 0°; C2-C4-C5-C6 180°; C4-C5-C6-C7 0° | 1.97
3: C1-C2-C4-C5 111°; C2-C4-C5-C6 -179°; C4-C5-C6-C7 -2° | 2.31
4: C1-C2-C4-C5 6°; C2-C4-C5-C6 66°; C4-C5-C6-C7 -137° | 4.66
5: C1-C2-C4-C5 -1°; C2-C4-C5-C6 -74°; C4-C5-C6-C7 0° | 5.13